Tautomers, calculated (isolated molecules, 298.15 K, ±2 kJ/mol)

{"tautomer_a": "COC(S)(CN=C(C)O)OC", "tautomer_b": "COC(S)(CNC(C)=O)OC", "delta_h_a_to_b_kj_per_mol": -53, "delta_g_a_to_b_kj_per_mol": -57}
{"tautomer_a": "C=C(O)NCC(S)(OC)OC", "tautomer_b": "COC(S)(CNC(C)=O)OC", "delta_h_a_to_b_kj_per_mol": -110, "delta_g_a_to_b_kj_per_mol": -113}
{"tautomer_a": "C=C(O)OCC(S)(OC)OC", "tautomer_b": "COC(S)(COC(C)=O)OC", "delta_h_a_to_b_kj_per_mol": -111, "delta_g_a_to_b_kj_per_mol": -113}